**Bond dissociation enthalpy by substituent (calculated, gas phase, 298.15 K, machine-learned potential, ±2 kJ/mol)**

substituent	molecule	product	bond dissociation enthalpy (kJ/mol)
benzyl	NC(C(=O)O)C(=O)OCCc1ccccc1	[NH]C(C(=O)O)C(=O)OCCc1ccccc1 + [H]	429.4
mercapto	NC(C(=O)O)C(=O)OCS	[NH]C(C(=O)O)C(=O)OCS + [H]	429.4
isopropyl	CC(C)COC(=O)C(N)C(=O)O	CC(C)COC(=O)C([NH])C(=O)O + [H]	430.7
acetamido	CC(=O)NCOC(=O)C(N)C(=O)O	CC(=O)NCOC(=O)C([NH])C(=O)O + [H]	431.6
methoxy	COCOC(=O)C(N)C(=O)O	COCOC(=O)C([NH])C(=O)O + [H]	431.7
methoxycarbonyl	COC(=O)COC(=O)C(N)C(=O)O	COC(=O)COC(=O)C([NH])C(=O)O + [H]	431.9
tert-butyl	CC(C)(C)COC(=O)C(N)C(=O)O	CC(C)(C)COC(=O)C([NH])C(=O)O + [H]	431.9
chloro	NC(C(=O)O)C(=O)OCCl	[NH]C(C(=O)O)C(=O)OCCl + [H]	432.3
amino	NCOC(=O)C(N)C(=O)O	[NH]C(C(=O)O)C(=O)OCN + [H]	433.0
methyl	CCOC(=O)C(N)C(=O)O	CCOC(=O)C([NH])C(=O)O + [H]	433.2
dimethylamino	CN(C)COC(=O)C(N)C(=O)O	CN(C)COC(=O)C([NH])C(=O)O + [H]	433.3
H	COC(=O)C(N)C(=O)O	COC(=O)C([NH])C(=O)O + [H]	433.5
acetyl	CC(=O)COC(=O)C(N)C(=O)O	CC(=O)COC(=O)C([NH])C(=O)O + [H]	433.7
cyclopropyl	NC(C(=O)O)C(=O)OCC1CC1	[NH]C(C(=O)O)C(=O)OCC1CC1 + [H]	433.8
phenyl	NC(C(=O)O)C(=O)OCc1ccccc1	[NH]C(C(=O)O)C(=O)OCc1ccccc1 + [H]	433.8
hydroxy	NC(C(=O)O)C(=O)OCO	[NH]C(C(=O)O)C(=O)OCO + [H]	433.9
fluoro	NC(C(=O)O)C(=O)OCF	[NH]C(C(=O)O)C(=O)OCF + [H]	434.2
formyl	NC(C(=O)O)C(=O)OCC=O	[NH]C(C(=O)O)C(=O)OCC=O + [H]	434.2
ethynyl	C#CCOC(=O)C(N)C(=O)O	C#CCOC(=O)C([NH])C(=O)O + [H]	434.2
aminomethyl	NCCOC(=O)C(N)C(=O)O	[NH]C(C(=O)O)C(=O)OCCN + [H]	434.3
bromo	NC(C(=O)O)C(=O)OCBr	[NH]C(C(=O)O)C(=O)OCBr + [H]	434.3
hydroxymethyl	NC(C(=O)O)C(=O)OCCO	[NH]C(C(=O)O)C(=O)OCCO + [H]	435.0
trifluoromethyl	NC(C(=O)O)C(=O)OCC(F)(F)F	[NH]C(C(=O)O)C(=O)OCC(F)(F)F + [H]	435.3
nitro	NC(C(=O)O)C(=O)OC[N+](=O)[O-]	[NH]C(C(=O)O)C(=O)OC[N+](=O)[O-] + [H]	435.4
methylsulfonyl	CS(=O)(=O)COC(=O)C(N)C(=O)O	CS(=O)(=O)COC(=O)C([NH])C(=O)O + [H]	435.7
ethyl	CCCOC(=O)C(N)C(=O)O	CCCOC(=O)C([NH])C(=O)O + [H]	435.8
vinyl	C=CCOC(=O)C(N)C(=O)O	C=CCOC(=O)C([NH])C(=O)O + [H]	435.9
methylthio	CSCOC(=O)C(N)C(=O)O	CSCOC(=O)C([NH])C(=O)O + [H]	436.0
carbamoyl	NC(=O)COC(=O)C(N)C(=O)O	[NH]C(C(=O)O)C(=O)OCC(N)=O + [H]	436.1
carboxy	NC(C(=O)O)C(=O)OCC(=O)O	[NH]C(C(=O)O)C(=O)OCC(=O)O + [H]	437.0
cyano	N#CCOC(=O)C(N)C(=O)O	N#CCOC(=O)C([NH])C(=O)O + [H]	438.4
acetoxy	CC(=O)OCOC(=O)C(N)C(=O)O	CC(=O)OCOC(=O)C([NH])C(=O)O + [H]	440.9